Geometry, calculated (gas phase, Å, at the energy minimum):

31
C10H19NS
H 2.850 -1.306 -2.505
H 3.464 0.057 -0.550
C -2.807 -0.212 0.545
C -0.116 0.565 1.260
C 1.327 1.027 1.049
C 2.080 -0.690 -2.031
N -1.826 -1.131 1.113
H 2.037 0.227 1.266
H -0.333 -0.082 -1.329
C -2.552 1.181 1.092
H 3.419 0.993 -2.034
C -0.447 -0.830 0.714
H -3.800 -0.560 0.831
C 2.798 0.447 -1.322
H 1.115 -2.544 -1.599
H -3.263 1.888 0.662
H -1.011 1.750 -0.300
C 1.228 -1.570 -1.121
H 0.179 -1.550 1.252
S 1.765 1.731 -0.574
H -2.706 1.164 2.173
H 1.462 -0.286 -2.836
H 1.527 1.831 1.757
H -0.921 -1.717 -1.170
H -2.047 -2.078 0.834
H -0.897 2.570 1.242
H -0.240 0.477 2.345
C -1.123 1.607 0.778
C -0.173 -1.017 -0.791
H -2.773 -0.180 -0.555
H 1.783 -1.761 -0.197

Structure: C1CC[C@@H]2NCCC[C@@H]2CSC1

50
C17H27N5O
H -2.581 4.788 -0.872
H -0.061 1.726 -1.971
H 1.585 -2.013 1.438
C -0.907 1.827 0.015
H 4.222 -2.409 -0.018
H -4.995 1.932 0.431
C 3.613 -2.370 0.888
H -3.596 0.322 1.354
C 3.574 -3.739 1.578
H -1.576 3.602 0.933
H -3.744 2.182 -1.726
H -2.010 3.655 -2.070
C 0.412 -2.275 -0.919
C -0.359 -0.253 -1.265
H 2.272 -3.170 -1.270
H 3.047 -3.635 2.530
C 1.468 -4.392 0.288
H -1.736 1.201 -1.898
C 1.047 3.131 0.113
N -0.028 3.989 -0.411
C -3.939 2.205 0.393
H 1.987 0.097 0.422
C -2.387 3.729 -1.046
H 0.253 2.020 1.618
H 0.053 4.050 -1.418
C -3.144 0.913 0.558
N -1.750 1.115 0.953
N 1.980 -0.714 -0.184
O -1.261 -1.199 -1.692
C 2.873 -4.810 0.736
C -1.288 3.318 -0.083
H 3.475 -5.012 -0.155
H 4.587 -4.065 1.815
H 1.034 -5.147 -0.367
N 0.432 1.897 0.626
H 2.824 -5.743 1.299
H -3.237 0.325 -0.365
C -0.783 1.165 -1.371
N -0.749 -2.489 -1.466
H 1.761 2.905 -0.680
H -3.755 2.861 1.246
C 0.718 -0.902 -0.770
H -1.332 0.202 1.106
C 2.196 -2.000 0.520
C 1.585 -3.059 -0.421
H 4.055 -1.625 1.551
H 0.807 -4.292 1.153
C -3.697 2.930 -0.932
H -4.529 3.610 -1.119
H 1.586 3.617 0.925

Structure: C1CC[C@@H]2NCN[C@@]2(Cc2onc3c2N[C@@H]2CCCC[C@@H]32)NC1